Computed positions (Å), a molecule relaxed and distorted. Atoms in the order of the SMILES, hydrogens last

C#C[C@H]1CC[C@@H]1OC(C)=O

26.0 kcal/mol higher:
{"atoms": ["C", "C", "C", "C", "C", "C", "O", "C", "C", "O", "H", "H", "H", "H", "H", "H", "H", "H", "H", "H"],
 "positions": [[-2.055, -1.757, 2.509], [-1.664, -0.853, 1.814], [-1.157, 0.239, 1.004], [-0.428, 1.328, 1.669], [0.486, 1.562, 0.558], [0.202, 0.078, 0.306], [0.1, -0.384, -1.035], [1.282, -0.541, -1.667], [1.084, -1.042, -3.066], [2.342, -0.304, -1.149], [-2.407, -2.556, 3.113], [-1.894, 0.543, 0.26], [-1.229, 2.342, 1.825], [-0.111, 1.235, 2.648], [1.507, 1.838, 0.801], [0.126, 2.161, -0.277], [0.875, -0.566, 0.868], [0.438, -0.359, -3.612], [0.592, -2.012, -3.039], [2.046, -1.124, -3.557]]}

Relaxed:
{"atoms": ["C", "C", "C", "C", "C", "C", "O", "C", "C", "O", "H", "H", "H", "H", "H", "H", "H", "H", "H", "H"],
 "positions": [[-2.055, -1.757, 2.509], [-1.664, -0.853, 1.814], [-1.157, 0.239, 1.004], [-0.561, 1.497, 1.693], [0.486, 1.562, 0.558], [0.202, 0.078, 0.306], [0.1, -0.384, -1.035], [1.282, -0.541, -1.667], [1.084, -1.042, -3.066], [2.342, -0.304, -1.149], [-2.407, -2.556, 3.113], [-1.894, 0.543, 0.26], [-1.229, 2.342, 1.825], [-0.111, 1.235, 2.648], [1.507, 1.838, 0.801], [0.126, 2.161, -0.277], [0.875, -0.566, 0.868], [0.438, -0.359, -3.612], [0.592, -2.012, -3.039], [2.046, -1.124, -3.557]]}